Electron affinities of radicals, calculated (gas phase, 298.15 K, from a machine-learned potential, ±0.5 kcal/mol)

radical,anion,electron affinity (kcal/mol)
O=C1C=C(c2ccncc2)C=C[N]1,O=c1cc(-c2ccncc2)cc[n-]1,70.4
O=C1CC(Br)CCN1[S],O=C1CC(Br)CCN1[S-],53.2
[O]CCC1CNCN1,[O-]CCC1CNCN1,49.6
OCCC1C[N]CN1,OCCC1C[N-]CN1,33.8
OCCC1CNC[N]1,OCCC1CNC[N-]1,34.0
COc1cccc([O])c1,COc1cccc([O-])c1,51.9